## Computed geometry and vibrations (isolated molecules, Å, at the energy minimum)

### C[C@@H](O)[C@@H](O)c1ccc(F)cc1, C9H11FO2

23
C[C@@H](O)[C@@H](O)c1ccc(F)cc1
C -1.667 -0.582 -0.747
H -0.976 0.611 -2.767
O -0.232 0.738 -2.169
H -3.384 -0.718 -1.679
F 3.360 0.386 2.935
H -1.658 -1.488 -0.132
H 2.366 -1.895 2.255
C 2.036 -1.065 1.649
H 0.933 1.954 -0.503
H -2.150 1.502 -0.526
C 2.125 1.305 1.161
C 1.154 -1.235 0.589
C -2.190 0.586 0.061
H -1.600 0.723 0.965
C -0.252 -0.368 -1.291
C 2.503 0.210 1.914
H 0.016 -1.279 -1.837
C 0.743 -0.152 -0.186
O -2.459 -0.803 -1.916
H 0.791 -2.229 0.358
C 1.238 1.117 0.107
H 2.524 2.280 1.399
H -3.223 0.403 0.360

Harmonic vibrations (cm^-1): 47, 66, 90, 182, 215, 232, 259, 285, 317, 339, 393, 422, 433, 445, 467, 533, 576, 641, 678, 724, 797, 828, 835, 864, 872, 954, 962, 985, 1021, 1035, 1106, 1114, 1130, 1140, 1175, 1223, 1242, 1260, 1265, 1320, 1329, 1354, 1377, 1405, 1430, 1441, 1451, 1496, 1509, 1555, 1645, 1662, 3002, 3020, 3040, 3115, 3139, 3174, 3208, 3216, 3222, 3802, 3850
Zero-point energy: 117.1 kcal/mol
Entropy at 298.15 K (vibrations below 60 cm^-1 counted as 60): 438.3 J/(mol K)
Rotational constants (GHz): 2.305, 0.475, 0.457

### C[C@@H](O)[C@H](O)c1cccs1, C7H10O2S

20
C[C@@H](O)[C@H](O)c1cccs1
H 0.986 -1.624 0.800
C 0.467 -1.335 1.711
S -0.778 -0.409 -1.964
H 1.922 1.437 -0.472
H -1.466 -1.283 0.775
C 1.259 0.873 -1.111
H 2.503 0.699 -2.938
C 1.575 0.471 -2.438
C 0.016 0.465 -0.711
O -1.480 -0.355 2.621
C -0.833 -0.635 1.394
H 0.263 -2.226 2.300
H -2.229 0.211 2.415
H 0.023 1.314 1.223
H 0.516 -0.640 -4.014
H -1.863 2.045 0.001
C 0.558 -0.232 -3.019
O -1.928 1.235 0.510
C -0.624 0.665 0.623
H 1.113 -0.679 2.295

Harmonic vibrations (cm^-1): 37, 77, 102, 176, 218, 245, 281, 327, 355, 390, 438, 454, 528, 546, 607, 656, 714, 716, 776, 844, 875, 888, 918, 950, 1053, 1060, 1095, 1100, 1104, 1164, 1210, 1239, 1264, 1297, 1331, 1358, 1397, 1402, 1420, 1448, 1481, 1495, 1507, 1579, 2992, 3020, 3048, 3128, 3141, 3207, 3225, 3254, 3811, 3842
Zero-point energy: 101.2 kcal/mol
Entropy at 298.15 K (vibrations below 60 cm^-1 counted as 60): 417.5 J/(mol K)
Rotational constants (GHz): 2.219, 0.748, 0.693

### C[C@@H](O)[C@@H](O)c1ccncc1, C8H11NO2

22
C[C@@H](O)[C@@H](O)c1ccncc1
C 1.641 0.770 0.126
H -1.706 2.239 0.366
H -1.769 -1.124 -0.323
C -0.812 0.783 -0.490
C 0.590 0.261 -0.626
H -3.533 0.001 0.938
H 1.476 1.593 0.805
C -1.706 -0.203 0.266
H -1.084 0.405 2.234
H 0.093 -1.213 -2.123
H -1.941 -1.146 2.183
H -0.270 -1.048 1.634
C 0.868 -0.788 -1.498
O -0.787 2.028 0.174
C 2.904 0.208 -0.022
C -1.218 -0.514 1.666
H 3.737 0.590 0.553
H 2.400 -2.095 -2.243
N 3.181 -0.804 -0.847
O -2.981 0.440 0.290
H -1.243 0.900 -1.490
C 2.164 -1.281 -1.570

Harmonic vibrations (cm^-1): 50, 77, 106, 222, 232, 251, 261, 289, 333, 385, 403, 437, 466, 536, 633, 674, 684, 754, 805, 861, 868, 896, 958, 984, 1007, 1008, 1022, 1090, 1100, 1115, 1130, 1141, 1227, 1230, 1244, 1263, 1281, 1340, 1367, 1377, 1406, 1430, 1442, 1449, 1497, 1508, 1533, 1611, 1651, 3005, 3023, 3041, 3116, 3139, 3168, 3174, 3186, 3224, 3802, 3851
Zero-point energy: 114.9 kcal/mol
Entropy at 298.15 K (vibrations below 60 cm^-1 counted as 60): 418.5 J/(mol K)
Rotational constants (GHz): 2.418, 0.680, 0.641

### CC[C@@H](O)[C@@H](O)C(F)F, C5H10F2O2

19
CC[C@@H](O)[C@@H](O)C(F)F
C 0.095 0.147 0.637
H 0.465 2.447 0.774
H -1.851 1.008 0.311
H 0.349 -2.339 1.841
O -0.484 2.482 0.599
O 1.446 0.603 0.620
H -1.122 -1.484 -0.004
F -1.457 0.332 -2.054
C -0.059 -1.235 0.025
H 0.584 -3.273 0.365
C -0.782 1.354 -1.468
C -0.815 1.229 0.046
H -0.156 0.096 1.698
H -1.213 2.296 -1.798
H 1.743 0.596 -0.294
H 0.280 -1.214 -1.011
F 0.502 1.298 -1.940
C 0.707 -2.288 0.812
H 1.769 -2.056 0.841

Harmonic vibrations (cm^-1): 73, 113, 124, 167, 209, 244, 246, 312, 358, 393, 443, 465, 517, 557, 612, 780, 806, 858, 937, 983, 1030, 1072, 1103, 1120, 1142, 1150, 1189, 1256, 1277, 1304, 1347, 1363, 1402, 1413, 1421, 1431, 1442, 1449, 1490, 1507, 1516, 3044, 3045, 3059, 3070, 3090, 3119, 3123, 3133, 3753, 3813
Zero-point energy: 98.5 kcal/mol
Entropy at 298.15 K (vibrations below 60 cm^-1 counted as 60): 403.6 J/(mol K)
Rotational constants (GHz): 2.021, 1.259, 1.012

### CC[C@@H](O)[C@H](O)C(F)F, C5H10F2O2

19
CC[C@@H](O)[C@H](O)C(F)F
C -0.883 0.896 -1.973
F 1.821 -2.488 1.018
H -1.704 1.322 -2.547
H -1.298 2.158 -0.275
H 0.038 1.378 -2.302
F 2.737 -0.585 0.434
C 1.658 -1.131 1.047
H -0.487 -2.417 0.827
H 0.584 -1.062 -0.769
H 1.637 -0.811 2.085
C 0.406 -0.782 0.273
H -1.982 0.545 -0.147
C 0.086 0.702 0.376
C -1.106 1.105 -0.481
O -0.698 -1.481 0.817
H -0.820 -0.160 -2.230
H 0.967 1.260 0.056
H -0.839 0.500 2.057
O -0.118 1.050 1.736

Harmonic vibrations (cm^-1): 48, 85, 103, 160, 206, 234, 264, 296, 365, 385, 405, 458, 491, 509, 570, 687, 811, 872, 947, 1046, 1059, 1065, 1104, 1124, 1146, 1156, 1192, 1219, 1277, 1309, 1320, 1364, 1384, 1394, 1417, 1423, 1437, 1464, 1498, 1509, 1518, 3039, 3046, 3051, 3076, 3096, 3117, 3124, 3143, 3808, 3838
Zero-point energy: 98.2 kcal/mol
Entropy at 298.15 K (vibrations below 60 cm^-1 counted as 60): 412.3 J/(mol K)
Rotational constants (GHz): 2.312, 0.976, 0.966

### CC[C@@H](O)[C@H](O)C1CC1, C7H14O2

23
CC[C@@H](O)[C@H](O)C1CC1
H 1.848 -1.157 -1.892
H 1.696 -0.952 -0.158
C 0.153 1.001 1.079
H 0.737 -3.136 -0.961
H -0.413 -2.249 -1.964
H -1.291 -0.021 -0.112
C 0.177 -2.206 -1.052
C 0.214 -0.085 2.112
H -0.239 -1.034 1.866
C 1.126 -1.016 -1.087
H -0.511 -2.156 -0.209
O -1.122 1.945 -0.737
H -0.439 1.816 3.066
C 0.446 0.320 -1.333
H -1.688 2.300 -0.049
H -1.763 0.912 2.202
H -0.782 1.022 -2.637
H 1.100 -0.150 2.724
C -0.702 1.088 2.315
O -0.239 0.232 -2.571
H 0.997 1.678 1.029
H 1.215 1.101 -1.394
C -0.520 0.748 -0.237

Harmonic vibrations (cm^-1): 74, 94, 121, 157, 214, 240, 258, 272, 302, 359, 417, 447, 483, 516, 608, 783, 786, 836, 876, 888, 940, 953, 998, 1015, 1052, 1065, 1083, 1102, 1114, 1140, 1167, 1200, 1203, 1221, 1247, 1272, 1312, 1319, 1367, 1388, 1411, 1421, 1442, 1460, 1474, 1487, 1507, 1518, 1520, 2983, 3013, 3047, 3052, 3091, 3115, 3137, 3138, 3151, 3161, 3229, 3244, 3814, 3841
Zero-point energy: 128.9 kcal/mol
Entropy at 298.15 K (vibrations below 60 cm^-1 counted as 60): 411.3 J/(mol K)
Rotational constants (GHz): 2.164, 1.262, 0.902